Bonds broken and formed (computed, isolated molecules, 298.15 K, bond dissociation enthalpies in kJ/mol, ±2 kJ/mol)

CC(=O)c1cc(C(C)=O)[nH]n1 + S → CS + CC(=O)c1cc(C=O)[nH]n1; broken C-C in CC(=O)c1cc(C(C)=O)[nH]n1 372.0, S-H in S 380.5; formed C-S in CS 311.1, C-H in CC(=O)c1cc(C=O)[nH]n1 387.9; ΔH 752.5 - 699.0 = 53.5 kJ/mol